Geometry (calculated, gas phase, Å, at the energy minimum)

**CN(C)c1ccc(N(N)C(C)(C)C)cc1C#C/C=N\O, C15H22N4O**

Rotational constants (GHz): 0.388, 0.213, 0.151

42
C15H22N4O
H -2.24 2.10 3.02
H -0.91 2.82 -0.86
C 0.68 0.01 0.06
C -0.58 1.79 -0.89
H -0.08 -0.06 2.68
H 1.23 0.83 3.49
H -1.63 1.36 -2.70
H -1.93 2.97 1.51
N 2.00 2.23 1.47
C 1.47 -3.21 -1.05
C 0.17 0.85 3.24
H -0.46 3.31 4.21
N -0.90 -1.22 -3.07
C -0.55 -0.37 -2.01
H -2.71 -2.14 -2.48
N 2.78 -5.02 -0.17
H -0.16 4.24 2.73
C 0.92 -2.13 -1.06
H -2.50 -0.20 -4.05
H -0.86 0.26 -4.56
C 0.24 1.32 0.13
H -1.53 -1.30 -5.04
C -1.67 -2.40 -2.70
N 0.61 2.23 1.19
H 2.01 -5.07 -2.01
H -0.40 0.83 4.17
C -1.48 -0.57 -4.23
C -0.98 0.96 -1.93
H -1.94 1.20 1.53
C 2.09 -4.48 -1.11
H 2.45 2.76 0.74
H -1.65 -3.11 -3.52
C -0.18 2.11 2.44
C -1.66 2.09 2.09
C 0.33 -0.83 -1.00
H -1.24 -2.87 -1.82
C 0.11 3.35 3.28
O 2.85 -4.20 0.95
H 3.38 -4.73 1.55
H 1.35 -0.40 0.81
H 1.17 3.40 3.53
H 2.39 1.29 1.44

**CN(C)c1ccc(N(N)CO)c(N)c1OC(F)(F)F, C10H15F3N4O2**

Rotational constants (GHz): 0.580, 0.268, 0.210

34
C10H15F3N4O2
H -1.84 3.45 2.14
H 2.69 0.13 0.63
C 0.94 -0.37 -0.22
F 0.26 1.58 3.67
F 0.19 -0.46 2.99
N 1.55 -3.13 -1.36
C 0.19 0.46 0.60
C 0.84 0.69 2.88
H 1.99 -2.77 -0.51
H -3.58 0.36 1.49
C -3.29 1.40 1.37
H -0.37 3.02 1.27
N 0.92 -2.06 -2.06
H 1.27 -0.73 -3.58
N 2.30 -0.56 0.01
N -1.85 1.53 1.35
C -1.82 -0.03 -0.57
H 2.83 -0.64 -0.86
O 3.06 -1.18 -2.74
C 1.75 -1.60 -3.13
O 0.90 1.14 1.60
H 1.84 -2.40 -3.85
H -1.60 -1.46 -2.16
H -2.88 0.09 -0.73
H -3.77 1.79 0.46
H 3.56 -1.99 -2.60
C -1.45 2.93 1.27
C -1.10 -0.90 -1.38
H 0.83 -3.78 -1.08
F 2.08 0.51 3.33
C 0.26 -1.08 -1.23
H -3.67 1.96 2.22
H -1.85 3.41 0.37
C -1.18 0.68 0.45

**CN(C)c1ccc(NC(=O)[C@]23CN[C@@H]2CSCN3)cc1, C14H20N4OS**

Rotational constants (GHz): 0.776, 0.140, 0.134

40
C14H20N4OS
H 1.41 0.60 -0.73
H -5.36 3.42 1.90
C -2.01 2.13 0.44
C -2.90 1.31 1.16
S 1.65 -2.96 -2.67
C -0.78 1.64 0.02
C 3.16 -3.43 -1.72
H 3.01 -4.49 -1.51
H 2.29 -1.03 -4.02
N -4.16 1.78 1.53
H 3.97 1.10 -1.93
C -2.47 0.01 1.46
C 1.99 -1.18 -2.98
H 4.03 -1.20 -2.38
C -0.38 0.34 0.31
H -5.04 0.02 2.26
H 3.56 0.40 0.73
C -4.35 3.21 1.57
H -2.26 3.14 0.19
H -5.80 1.52 2.77
H -3.65 3.71 2.26
N 0.88 -0.07 -0.18
H -4.23 3.64 0.58
H 4.01 -3.34 -2.38
H -3.10 -0.65 2.03
N 3.40 -2.72 -0.47
C 3.08 -0.82 -2.01
O 1.12 -2.13 0.79
C 1.53 -1.23 0.07
H 2.84 -3.15 0.26
C -4.84 1.04 2.58
C 2.93 -1.36 -0.58
H -0.94 -1.48 1.29
C 3.79 -0.12 -0.19
C -1.24 -0.48 1.04
N 3.28 0.54 -1.44
H -0.11 2.29 -0.54
H 4.85 -0.37 -0.24
H -4.27 1.01 3.52
H 1.07 -0.65 -2.79

**CN(C)c1ccc(NC(=O)c2cnon2)cc1, C11H12N4O2**

Rotational constants (GHz): 1.926, 0.168, 0.155

29
C11H12N4O2
O -0.19 -3.38 0.52
H -2.96 2.61 1.77
O 2.75 -5.13 -2.34
H -2.42 4.26 1.98
N 0.87 -1.83 -0.81
C -0.72 -0.51 0.54
H 0.74 2.68 -1.06
C 0.31 1.80 -0.60
N -1.27 3.16 0.66
C 0.60 -3.07 -0.36
C -2.08 3.24 1.86
H -1.53 2.94 2.76
C -0.47 4.33 0.37
H -0.31 4.44 -0.70
H -2.01 0.77 1.63
H 0.77 -6.07 -0.06
C 0.81 0.56 -0.96
N 2.19 -6.13 -1.58
C 1.36 -5.53 -0.78
H -1.12 -1.40 1.00
C -1.22 0.74 0.90
C -0.73 1.92 0.33
H -1.00 5.21 0.72
H 1.62 0.51 -1.68
C 1.39 -4.14 -1.04
C 0.30 -0.61 -0.40
H 0.51 4.30 0.86
H 1.56 -1.77 -1.54
N 2.25 -3.92 -2.00

**CN(C)c1ccc(O)nc1[C@H](O)OC(=O)N[C@@H]1CCNCO1, C13H20N4O5**

Rotational constants (GHz): 0.537, 0.129, 0.117

42
C13H20N4O5
H -1.98 -1.02 3.07
C -5.01 -0.74 -0.18
N 4.85 2.71 -0.75
C -2.47 -1.08 0.77
C -2.13 -3.00 -2.31
H -0.52 -0.28 -1.22
H 5.32 3.63 1.06
O -1.22 -1.53 2.76
H -1.36 -0.49 -2.77
C -2.73 -1.46 -0.54
H 5.53 1.89 1.02
H -6.03 -0.60 -0.49
H 0.87 1.86 1.03
O 1.55 -1.20 1.03
C 2.85 1.27 0.67
N -1.69 -2.02 -1.33
H -5.09 0.35 2.77
C 4.87 2.70 0.70
H -2.79 -3.73 -1.83
H 3.40 0.36 0.93
H -2.66 -2.55 -3.16
C 4.15 1.56 -1.25
H 2.86 3.36 1.11
H -1.26 -3.52 -2.70
N 1.51 1.09 1.12
C 3.49 2.49 1.31
H 3.55 2.35 2.39
H 4.39 3.54 -1.09
H -4.31 -1.59 -2.00
C -0.84 -1.01 -1.96
H -0.56 -2.08 0.94
H 4.73 0.67 -0.98
O -5.54 0.18 1.93
N -3.40 -0.54 1.58
C -1.12 -1.27 1.41
H 0.04 -1.50 -2.37
O -0.40 -0.04 1.19
H 4.06 1.61 -2.33
C 0.94 -0.16 1.11
O 2.83 1.42 -0.74
C -4.04 -1.29 -1.00
C -4.62 -0.37 1.11

**CN(C)c1ccc(OC(F)(F)F)cc1, C9H10F3NO**

Rotational constants (GHz): 2.067, 0.307, 0.286

24
C9H10F3NO
O -1.95 2.58 -1.02
F -3.78 3.36 -1.85
F -3.91 1.62 -0.59
H 1.97 -0.87 2.62
H 3.10 -2.67 0.36
C 0.60 -0.07 -1.06
C -0.33 0.10 1.16
H -0.22 1.28 -2.52
H 0.59 -1.99 2.58
N 1.39 -1.56 0.69
C -0.25 0.94 -1.49
C -3.16 2.25 -1.49
H 1.29 -0.49 -1.77
C 1.55 -1.75 2.12
C -1.14 1.52 -0.60
H 2.25 -2.21 -1.11
H -1.86 1.59 1.41
F -3.10 1.45 -2.56
C -1.18 1.11 0.72
C 2.55 -1.87 -0.12
H 3.22 -1.01 -0.23
H -0.37 -0.18 2.19
H 2.21 -2.60 2.28
C 0.57 -0.52 0.27